Calculated heats of reaction (gas phase, 298.15 K, machine-learned potential, ±4 kJ/mol):

| reaction | reaction enthalpy (kJ/mol) | ΔG (kJ/mol) |
| --- | --- | --- |
| O=C(O)CNC(=O)Cc1cccc([N+](=O)[O-])c1 + water, O = O=C(O)CNC(=O)Cc1ccccc1 + nitric acid, O[N+](=O)[O-] | 125.5 | 121.6 |
| COC(=O)CNC(=O)Cc1ccccc1 + water, O = O=C(O)CNC(=O)Cc1ccccc1 + methanol, CO | 22.4 | 21.2 |